**Calculated conformers (isolated molecules, atoms numbered as in the SMILES, hydrogens last, from a machine-learned potential, ±0.4 kJ/mol)**

N#C[C@H](CCC(=O)O)N=O

conformer,shape,energy above the lowest (kJ/mol)
1,C2-C3-C4-C5 57°; C3-C4-C5-C6 66°; C4-C5-C6-O7 -4°; C5-C6-O8-H16 179°; C2-C3-N9-O10 134°,0.00
2,C2-C3-C4-C5 -56°; C3-C4-C5-C6 178°; C4-C5-C6-O7 -3°; C5-C6-O8-H16 179°; C2-C3-N9-O10 1°,1.82
3,C2-C3-C4-C5 175°; C3-C4-C5-C6 -67°; C4-C5-C6-O7 -3°; C5-C6-O8-H16 180°; C2-C3-N9-O10 -141°,2.18
4,C2-C3-C4-C5 61°; C3-C4-C5-C6 180°; C4-C5-C6-O7 2°; C5-C6-O8-H16 -180°; C2-C3-N9-O10 -143°,5.23
5,C2-C3-C4-C5 -55°; C3-C4-C5-C6 177°; C4-C5-C6-O7 -3°; C5-C6-O8-H16 179°; C2-C3-N9-O10 -134°,5.53

N#C[C@H](CCl)N=O

conformer,shape,energy above the lowest (kJ/mol)
1,C2-C3-C4-Cl5 177°; C2-C3-N6-O7 -118°,0.00
2,C2-C3-C4-Cl5 -57°; C2-C3-N6-O7 149°,3.91
3,C2-C3-C4-Cl5 66°; C2-C3-N6-O7 127°,4.05

N#C[C@H](Cc1ccc(N)cc1)N=O

conformer,shape,energy above the lowest (kJ/mol)
1,C2-C3-C4-C5 -60°; C3-C4-C5-C6 -91°; C7-C8-N9-H19 27°; C2-C3-N12-O13 2°,0.00
2,C2-C3-C4-C5 64°; C3-C4-C5-C6 89°; C7-C8-N9-H19 27°; C2-C3-N12-O13 -145°,2.20
3,C2-C3-C4-C5 176°; C3-C4-C5-C6 98°; C7-C8-N9-H19 26°; C2-C3-N12-O13 -128°,3.30
4,C2-C3-C4-C5 -59°; C3-C4-C5-C6 87°; C7-C8-N9-H19 -27°; C2-C3-N12-O13 -161°,6.26
5,C2-C3-C4-C5 167°; C3-C4-C5-C6 -74°; C7-C8-N9-H19 27°; C2-C3-N12-O13 113°,6.78

N#CC[C@H](C#N)N=O

conformer,shape,energy above the lowest (kJ/mol)
1,C2-C3-C4-C5 -170°; C3-C4-N7-O8 1°,0.00
2,C2-C3-C4-C5 -67°; C3-C4-N7-O8 -3°,1.65
3,C2-C3-C4-C5 -65°; C3-C4-N7-O8 -113°,4.56
4,C2-C3-C4-C5 58°; C3-C4-N7-O8 -110°,8.49

N#CC[C@H](C=O)N=O

conformer,shape,energy above the lowest (kJ/mol)
1,C2-C3-C4-C5 -173°; C3-C4-C5-O6 8°; C3-C4-N7-O8 -167°,0.00
2,C2-C3-C4-C5 -73°; C3-C4-C5-O6 -5°; C3-C4-N7-O8 0°,0.51
3,C2-C3-C4-C5 -76°; C3-C4-C5-O6 1°; C3-C4-N7-O8 -167°,2.51
4,C2-C3-C4-C5 -171°; C3-C4-C5-O6 20°; C3-C4-N7-O8 91°,8.54
5,C2-C3-C4-C5 64°; C3-C4-C5-O6 22°; C3-C4-N7-O8 103°,9.96

N#CC[C@H](CBr)N=O

conformer,shape,energy above the lowest (kJ/mol)
1,C2-C3-C4-C5 -60°; C3-C4-C5-Br6 -60°; C3-C4-N7-O8 -3°,0.00
2,C2-C3-C4-C5 -62°; C3-C4-C5-Br6 -56°; C3-C4-N7-O8 148°,4.60
3,C2-C3-C4-C5 -61°; C3-C4-C5-Br6 179°; C3-C4-N7-O8 -111°,7.36
4,C2-C3-C4-C5 50°; C3-C4-C5-Br6 63°; C3-C4-N7-O8 -155°,7.95
5,C2-C3-C4-C5 -175°; C3-C4-C5-Br6 177°; C3-C4-N7-O8 -118°,11.73